Distorted molecules: calculated positions (Å) and forces (meV/Å, ±9); atoms in the order of the SMILES, hydrogens last

**C=CCc1cccc(CF)c1**

Energy above the relaxed shape: 410 meV

atom x y z Fx Fy Fz
C1 -0.080 0.121 3.546 39 -3215 1751
C2 0.343 0.792 2.524 866 1561 -1622
C3 1.373 0.349 1.517 147 1445 -574
C4 0.814 0.349 0.092 -915 -2302 2326
C5 1.433 0.930 -0.944 2020 2316 -304
C6 0.933 0.881 -2.211 -677 -54 -3111
C7 -0.225 0.152 -2.516 532 -163 2250
C8 -0.849 -0.535 -1.456 73 322 0
C9 -2.088 -1.353 -1.717 1260 -649 907
F10 -1.692 -2.574 -2.274 -170 -45 -51
C11 -0.295 -0.453 -0.171 -1373 -490 -84
H12 0.328 -0.909 3.724 -421 984 -107
H13 -0.845 0.421 4.239 -56 392 9
H14 -0.057 1.784 2.396 -84 316 -330
H15 1.757 -0.619 1.786 126 -516 32
H16 2.237 1.056 1.480 -562 -446 384
H17 2.304 1.573 -0.737 -329 -467 -221
H18 1.417 1.388 -3.079 -203 -312 1088
H19 -0.648 0.076 -3.476 -211 137 -1116
H20 -2.740 -0.893 -2.411 -667 549 -738
H21 -2.622 -1.586 -0.793 50 95 -72
H22 -0.818 -1.017 0.629 557 545 -414

**CC(C)/C=C\C=N/CCO**

Energy above the relaxed shape: 362 meV

atom x y z Fx Fy Fz
C1 1.448 2.712 -1.437 -2301 789 -574
C2 0.161 2.275 -0.668 1231 -2109 -2163
C3 -0.983 3.230 -0.798 -496 -50 -1138
C4 -0.204 0.887 -1.267 -520 2631 -317
C5 -0.218 -0.265 -0.639 -158 -2718 310
C6 0.228 -0.534 0.728 94 1819 -107
N7 0.198 -1.615 1.374 335 -372 778
C8 -0.324 -2.792 0.766 -316 -1218 -760
C9 -0.504 -3.864 1.812 680 -620 533
O10 0.738 -4.094 2.476 -131 -90 -21
H11 1.197 2.852 -2.499 84 -174 212
H12 1.680 3.684 -1.073 712 811 317
H13 2.267 2.046 -1.373 701 -705 354
H14 0.448 2.157 0.343 77 -129 1180
H15 -1.257 3.384 -1.873 40 -303 846
H16 -0.707 4.192 -0.433 192 775 404
H17 -1.843 2.874 -0.230 -52 69 -196
H18 -0.566 0.936 -2.311 278 -56 563
H19 -0.553 -1.171 -1.169 187 615 26
H20 0.621 0.327 1.272 26 -120 -39
H21 -1.279 -2.610 0.280 -206 33 -209
H22 0.377 -3.195 0.022 -68 246 9
H23 -0.783 -4.860 1.419 -29 732 -130
H24 -1.254 -3.553 2.531 -252 64 169
H25 1.082 -3.232 2.729 -109 78 -46